Calculated electron affinities of radicals (isolated molecules, 298.15 K, ±2 kJ/mol)

radical	anion	electron affinity (kJ/mol)
[O]C1CCC([N+](=O)[O-])C1	O=[N+]([O-])C1CCC([O-])C1	242.3